Cactus cut from gallium nitride, Ga13N13, heated, 1.5 ps at each temperature, calculated

| temperature (K) | bonds left from before heating | pieces | outcome |
| --- | --- | --- | --- |
| 300 | 100% | 1 | bends but holds |
| 700 | 87% | 1 | bends but holds |
| 1100 | 81% | 2 | loses a piece |
| 1600 | 74% | 2 | loses a piece |
| 2200 | 68% | 2 | loses its order and sheds a piece |

Pieces at the end of 1100 K: Ga13N11 and N2 (nitrogen)

Relaxed (Å):
Ga -3.35 0.78 4.24
Ga -3.15 0.21 9.77
N -2.75 -0.93 8.40
N -3.94 0.97 5.86
Ga -2.13 0.61 1.06
Ga -2.58 0.03 6.72
Ga -1.86 0.62 11.77
N -0.56 0.06 0.20
N -1.20 -0.76 5.63
N -0.21 0.14 11.14
N -2.25 0.30 2.88
N -1.74 0.60 8.45
N -2.20 1.15 13.56
Ga 0.80 -0.71 1.20
Ga 0.33 -1.14 6.49
Ga 1.30 -0.17 12.26
Ga -0.38 0.30 -1.68
Ga -0.88 -0.54 3.84
Ga -0.20 -0.12 9.29
N 0.72 -1.00 3.02
N 0.99 -0.97 8.23
Ga 2.68 -1.31 7.51
N 2.03 -1.56 5.80
N 3.80 -1.73 2.95
N 4.39 -1.33 8.33
Ga 2.23 -1.46 4.00